Computed geometry (isolated molecules, Å, at the energy minimum):

21
C5H12FNOS
H -0.773 -0.943 0.276
H 0.318 2.063 -0.745
C 0.213 -0.551 0.535
C -0.693 -0.415 3.046
H 0.092 -1.105 3.351
H 0.666 1.353 -2.316
C 0.190 1.166 -1.355
F 1.919 -0.746 -2.723
H 1.561 -2.013 -1.211
H 0.129 -1.423 -2.101
H -1.000 0.197 3.889
H -1.550 -0.946 2.636
H 0.805 -1.339 1.005
N -1.215 0.829 -1.571
C 0.929 -0.004 -0.696
C 1.094 -1.145 -1.679
H 1.927 0.334 -0.405
H -1.742 1.098 -0.747
S -0.062 0.709 1.799
H -1.585 1.357 -2.348
O -1.226 1.525 1.360

Structure: C[S@](=O)C[C@H](CN)CF

29
C10H15NO2S
H 3.015 -3.393 -2.156
H -0.317 2.464 -0.300
H 0.860 2.398 -1.613
H 2.968 -1.802 -2.964
S 1.549 -1.913 -1.057
H 2.112 0.193 -2.022
H -3.208 0.934 3.487
C -2.845 0.434 2.600
N 1.758 2.498 0.266
H -0.845 1.231 2.774
C 0.661 2.066 -0.593
C 1.837 -0.129 -1.017
C -3.696 -0.373 1.856
C 3.018 -2.316 -2.006
H 1.565 2.210 1.217
H -3.868 -1.660 0.146
H 3.903 -2.019 -1.444
O 0.277 0.109 0.749
C -1.522 0.608 2.207
O 0.388 -2.114 -1.967
C -3.215 -1.017 0.720
H -0.248 0.241 -1.253
H 2.647 0.083 -0.321
C -1.054 -0.037 1.069
H 1.826 3.506 0.270
H -4.724 -0.505 2.161
C -1.893 -0.861 0.321
C 0.557 0.552 -0.585
H -1.505 -1.387 -0.542

Structure: C[S@](=O)C[C@H](CN)Oc1ccccc1

23
C5H13NO2S2
H -0.087 -1.875 1.479
S 1.593 0.366 -0.955
H -0.356 1.480 0.788
O 2.627 0.722 0.056
C 0.219 -0.445 -0.060
H 1.863 0.219 2.022
H -0.238 -1.135 -0.774
H 2.440 -1.868 -1.096
H -3.549 1.197 0.352
S -1.715 1.135 -1.157
H -2.644 2.750 0.333
O -2.273 -0.106 -1.756
H 1.224 -0.834 3.100
N 1.030 -0.306 2.261
H -3.738 2.333 -1.013
H -1.535 0.175 1.015
C -0.812 0.606 0.322
H 1.561 -1.850 0.867
C 2.195 -1.089 -1.814
C -3.050 1.939 -0.270
C 0.721 -1.213 1.163
H 3.090 -0.779 -2.346
H 1.434 -1.422 -2.518

Structure: C[S@](=O)C[C@H](CN)[S@](C)=O

17
C4H10BrNS
H -2.478 0.296 -1.114
S -0.998 -1.149 0.117
Br 1.228 2.542 1.445
H 1.814 -1.155 0.401
H -3.326 -0.961 -0.197
C -2.521 -0.231 -0.164
C 1.561 -0.346 -0.298
H 0.921 -1.513 -1.842
H -0.788 1.153 1.777
H 0.671 0.237 2.203
H 2.302 0.442 -0.165
H -0.115 0.925 -0.677
H 2.479 -1.056 -1.977
C 0.208 0.873 1.455
H -2.720 0.470 0.643
N 1.560 -0.742 -1.698
C 0.202 0.217 0.090

Structure: CS[C@H](CN)CBr

18
C5H10N2S
H -0.552 0.882 1.689
H -1.372 -2.844 1.884
H 0.410 -0.610 -2.215
S 0.086 -1.658 0.466
N -0.786 3.384 -0.203
C 0.679 0.151 -1.478
H 2.393 -0.814 -0.898
H -1.503 -1.114 2.213
H -2.299 -1.815 0.779
C -1.424 -1.860 1.425
H -1.260 -0.012 -0.597
C 0.002 1.085 0.774
H 1.063 1.132 1.013
C -0.429 2.381 0.251
H 0.465 1.128 -1.915
N 2.086 0.131 -1.091
H 2.663 0.480 -1.842
C -0.222 -0.025 -0.259

Structure: CS[C@H](CN)CC#N

20
C5H10F3NS
F -2.082 -1.979 -0.119
N -1.305 0.800 -1.497
H -0.297 -0.592 2.221
C -0.724 -0.569 1.220
H 1.196 -0.760 0.285
H 3.019 0.950 -0.067
C -0.144 -0.029 -1.233
S 0.866 1.532 0.840
H -2.143 0.379 -1.122
H -0.356 -1.039 -1.582
C 0.332 -0.094 0.225
H 2.088 1.951 -1.212
H -1.193 1.707 -1.061
H 2.819 2.686 0.221
F -0.288 -2.835 0.714
C 2.336 1.792 -0.166
F -1.971 -2.398 1.988
H -1.576 0.111 1.240
C -1.263 -1.948 0.946
H 0.685 0.334 -1.841

Structure: CS[C@H](CN)CC(F)(F)F